Computed geometry and vibrations (gas phase, Å, at the energy minimum)

acetoxycyclopropane (CC(=O)OC1CC1), C5H8O2:

Harmonic vibrations (cm^-1): 44, 63, 116, 188, 353, 402, 443, 608, 638, 754, 823, 844, 903, 978, 1024, 1042, 1057, 1073, 1074, 1125, 1190, 1197, 1243, 1284, 1397, 1416, 1462, 1481, 1488, 1514, 1809, 3068, 3143, 3156, 3160, 3183, 3205, 3246, 3258
Zero-point energy: 77.8 kcal/mol
Entropy at 298.15 K (vibrations below 60 cm^-1 counted as 60): 362.4 J/(mol K)
Rotational constants (GHz): 6.580, 1.683, 1.485

15
CC(=O)OC1CC1 C5H8O2
H 1.9323 1.2879 1.6271
C -0.2901 0.0493 -1.4033
O -0.5495 -0.2346 -0.1070
C 0.0517 0.2129 2.2142
H -0.1821 0.9016 3.0105
H 1.8197 -0.4368 1.0389
H -0.2421 -0.8114 2.3823
O 0.3036 1.0312 -1.7608
H -1.8893 -1.1955 -2.0621
C 1.3054 0.4411 1.3978
H -0.3019 -1.9458 -2.1310
H -0.3381 1.7215 0.6096
C -0.8436 -1.0170 -2.2995
H -0.7360 -0.7106 -3.3333
C -0.0400 0.7060 0.8166

Cc1ccc(/C=N/C(=O)CCO)cc1, C11H13NO2:

Harmonic vibrations (cm^-1): 17, 32, 38, 55, 82, 120, 164, 192, 205, 259, 293, 344, 358, 416, 418, 482, 515, 540, 568, 602, 648, 683, 725, 771, 828, 848, 859, 885, 912, 967, 978, 1000, 1009, 1026, 1039, 1065, 1077, 1104, 1126, 1147, 1196, 1217, 1240, 1251, 1271, 1332, 1338, 1387, 1400, 1412, 1418, 1435, 1444, 1451, 1494, 1502, 1513, 1553, 1617, 1660, 1671, 1738, 3022, 3042, 3046, 3059, 3092, 3108, 3108, 3132, 3173, 3176, 3190, 3207, 3795
Zero-point energy: 138.8 kcal/mol
Entropy at 298.15 K (vibrations below 60 cm^-1 counted as 60): 496.7 J/(mol K)
Rotational constants (GHz): 3.033, 0.223, 0.213

27
Cc1ccc(/C=N/C(=O)CCO)cc1 C11H13NO2
H -1.1454 4.0517 -3.7951
H -2.8304 3.5802 -3.5747
O 1.1284 -3.0764 0.7813
H 2.6441 -1.3262 2.7334
C -0.5897 0.3899 -0.7491
H 0.9391 -3.7559 3.4752
C 1.2012 -2.0111 1.3606
C -0.2906 2.6681 -1.4712
C -1.4535 2.5973 -2.2496
H -3.0755 1.3353 -2.8563
C -2.1749 1.4073 -2.2614
H -2.3155 -0.6099 -1.5366
H 1.0362 1.6385 -0.1282
C 0.1398 1.5841 -0.7293
C -1.7485 0.3121 -1.5179
H 0.9992 -1.2442 3.3268
N 0.8871 -0.7842 0.7427
H 2.2211 -3.0703 4.4748
H -0.7814 -1.6761 -0.0769
O 2.8872 -3.9954 2.8146
C 1.8920 -3.2192 3.4485
H 2.5581 -4.1682 1.9269
H 0.2780 3.5889 -1.4539
C 1.7002 -1.8736 2.7732
H -2.0479 4.6533 -2.4128
C -0.1603 -0.7805 0.0085
C -1.8981 3.7846 -3.0534

CN(C)c1cccc(/C=C\C[N+](=O)[O-])c1, C11H14N2O2:

Harmonic vibrations (cm^-1): 26, 36, 62, 71, 105, 125, 140, 176, 192, 231, 260, 289, 331, 405, 421, 464, 471, 485, 492, 552, 587, 634, 675, 705, 719, 742, 795, 816, 880, 894, 902, 932, 981, 983, 994, 1003, 1018, 1087, 1089, 1118, 1133, 1156, 1185, 1198, 1218, 1232, 1269, 1277, 1340, 1342, 1361, 1384, 1403, 1442, 1452, 1473, 1486, 1493, 1498, 1508, 1520, 1536, 1541, 1609, 1623, 1652, 1695, 2984, 2990, 3088, 3099, 3102, 3138, 3147, 3151, 3180, 3180, 3194, 3196, 3225, 3227
Zero-point energy: 149.8 kcal/mol
Entropy at 298.15 K (vibrations below 60 cm^-1 counted as 60): 507.4 J/(mol K)
Rotational constants (GHz): 0.882, 0.408, 0.289

29
CN(C)c1cccc(/C=C\C[N+](=O)[O-])c1 C11H14N2O2
O 2.0789 1.9459 -1.5402
H 2.6520 -1.5064 1.9000
C 0.0874 -2.2484 1.4119
H -1.8350 -3.1303 1.7452
H -0.4907 2.0384 -1.2060
C -3.4681 1.0155 -0.0853
C 2.2383 -1.1213 0.9745
C -1.3555 2.1721 -0.5603
H -2.0326 2.8652 -1.0513
C -1.3511 -0.1213 0.2411
C 3.1167 -0.7260 0.0436
H -1.0152 2.6211 0.3804
N -2.0497 0.9148 -0.3577
H -3.0915 -1.3010 0.7509
N 3.0380 1.1893 -1.4885
C -1.2974 -2.2834 1.3418
H 3.4139 -0.7572 -2.0732
O 4.2072 1.5321 -1.5265
C 2.7672 -0.2827 -1.3394
C 0.7684 -1.1480 0.8859
C -2.0151 -1.2411 0.7711
H 0.5923 0.7773 -0.0179
H 4.1734 -0.7647 0.2705
H -3.6863 1.1336 0.9828
H 1.7215 -0.4324 -1.5795
H 0.6382 -3.0611 1.8650
H -3.8634 1.8756 -0.6179
H -3.9939 0.1343 -0.4479
C 0.0518 -0.0899 0.3272

CC(C)c1ccc([C@@H](c2nncc(O)n2)S(N)(=O)=O)nc1F, C12H14FN5O3S:

Harmonic vibrations (cm^-1): 6, 23, 41, 56, 71, 84, 106, 125, 173, 203, 206, 213, 223, 236, 238, 242, 248, 270, 284, 324, 364, 403, 426, 438, 445, 460, 489, 500, 513, 547, 568, 581, 584, 596, 661, 669, 696, 732, 748, 781, 794, 806, 821, 846, 868, 913, 920, 923, 938, 977, 983, 1009, 1021, 1036, 1067, 1098, 1136, 1144, 1149, 1169, 1176, 1202, 1204, 1232, 1237, 1264, 1277, 1294, 1343, 1351, 1378, 1382, 1405, 1421, 1424, 1431, 1451, 1470, 1496, 1497, 1504, 1514, 1523, 1601, 1604, 1620, 1630, 1653, 3036, 3042, 3043, 3091, 3116, 3118, 3130, 3133, 3185, 3216, 3218, 3462, 3608, 3769
Zero-point energy: 170.0 kcal/mol
Entropy at 298.15 K (vibrations below 60 cm^-1 counted as 60): 613.3 J/(mol K)
Rotational constants (GHz): 0.369, 0.186, 0.147

36
CC(C)c1ccc([C@@H](c2nncc(O)n2)S(N)(=O)=O)nc1F C12H14FN5O3S
C -0.0673 0.2071 -0.9943
O 4.9668 1.7588 -0.5612
C 4.7070 -0.5859 -0.5424
H -2.8899 1.6285 4.1961
H 0.9549 0.7522 -2.7832
N 3.9817 -1.6538 -0.7840
C -1.1138 1.0910 -1.1972
H -1.2284 1.5931 -2.1459
H 5.6944 -0.7315 -0.1309
N 2.7516 -1.4979 -1.2957
C -2.1524 1.4263 3.4200
C 4.2029 0.6985 -0.8184
N 3.0064 0.8652 -1.3222
N 0.2964 -2.7795 -2.2005
H -2.8471 1.9743 -0.2882
H -1.6536 2.3623 3.1714
H -4.3226 -0.2645 3.3202
O -0.9631 -1.1231 -3.5084
C -2.0175 1.2919 -0.1589
H -3.5784 1.5467 1.8376
H -4.0909 -0.8764 1.6805
C -0.7754 -0.2360 1.1085
H -2.8900 -1.2157 2.9308
C -3.5790 -0.4645 2.5493
F -0.5614 -0.9224 2.2376
S 0.3725 -1.4540 -3.1303
C -2.8391 0.8249 2.1939
N 0.0948 -0.4559 0.1594
C 0.9311 -0.0844 -2.0841
C 2.3224 -0.2733 -1.5403
H -0.4757 -2.7356 -1.5497
C -1.8752 0.6243 1.0511
H 4.4621 2.5430 -0.8107
H -1.4121 0.7402 3.8271
H 1.1899 -2.9305 -1.7384
O 1.3978 -1.6431 -4.0987